# Computed enthalpies of isomers (gas phase, 298.15 K)

## C6H7N3O2 (±0.5 kcal/mol)

isomer: enthalpy above the lowest of these (kcal/mol)
O=C(O)NNc1cccnc1: 0.0
C#COc1nnn(CO)c1C: 82.6

## C7H16N2S (±0.2 kcal/mol)

C[C@H]1C[C@@](N)(N(C)C)CS1: 0.0
C[C@H]1C[C@](N)(N(C)C)CS1: 1.2

## C7H12N2O (±0.5 kcal/mol)

CC(C)CNC(=O)CC#N: 0.0
CC(C)CC(=O)NCC#N: 3.8
CCCC(=O)N(C)CC#N: 11.7
C=C(C)/C=N/C(=O)CCN: 25.0
C=C(C)CC(=O)/N=C/CN: 30.2
C=CC/C=N/C(=O)CCN: 32.5
NCCC(=O)/N=C/C1CC1: 35.9
CC#CCNC(=O)CCN: 37.3
C=C/C=N/C(=O)CN(C)C: 43.2
C#CCC(=O)NCN(C)C: 48.5
C#CCN(C)C(=O)CCN: 48.6
C#CCNC(=O)CN(C)C: 52.3

## C10H12N2O3 (±0.2 kcal/mol)

COc1ccc(/C=N/OC(=O)CN)cc1: 0.0
COc1ccc(/C=N\OC(=O)CN)cc1: 1.7

## C11H20O (±0.2 kcal/mol)

OC[C@@]12CCCC[C@H]1CCCC2: 0.0
OC[C@@]12CCCC[C@@H]1CCCC2: 0.5

## C18H32BNO3S (±0.3 kcal/mol)

C=C[C@H]1CC[C@H]2[C@H](S[C@@H](CCO)B(O)O)CN[C@@H]3CCC[C@@]32CC1: 0.0
C=C[C@H]1CC[C@H]2[C@H](S[C@@H](CCO)B(O)O)CN[C@H]3CCC[C@]23CC1: 1.8
C=C[C@H]1CC[C@H]2[C@H](S[C@H](CCO)B(O)O)CN[C@@H]3CCC[C@]32CC1: 6.8
C=C[C@H]1CC[C@H]2[C@@H](S[C@H](CCO)B(O)O)CN[C@@H]3CCC[C@]32CC1: 6.9